Bonds broken and formed (calculated, gas phase, 298.15 K, bond dissociation enthalpies in kJ/mol, ±2 kJ/mol):

O=Cc1cccc(F)n1 + water (O) -> Oc1cccc(F)n1 + formaldehyde (C=O)
Broken: C-C in O=Cc1cccc(F)n1 396.0, O-H in water (O) 496.4
Formed: C-O in Oc1cccc(F)n1 484.8, C-H in formaldehyde (C=O) 368.5
ΔH = 892.4 - 853.3 = 39.1 kJ/mol

O=[N+]([O-])c1cccc(-c2ccccc2)n1 + hydrogen ([H][H]) -> O=[NH+][O-] + 2-phenylpyridine (c1ccc(-c2ccccn2)cc1)
Broken: N-C in O=[N+]([O-])c1cccc(-c2ccccc2)n1 278.3, H-H in hydrogen ([H][H]) 435.4
Formed: N-H in O=[NH+][O-] 294.5, C-H in 2-phenylpyridine (c1ccc(-c2ccccn2)cc1) 447.1
ΔH = 713.7 - 741.6 = -27.9 kJ/mol

O=[N+]([O-])c1cccc(C(F)(F)F)n1 + hydrogen peroxide (OO) -> OC(F)(F)F + O=[N+]([O-])c1cccc(O)n1
Broken: C-C in O=[N+]([O-])c1cccc(C(F)(F)F)n1 434.2, O-O in hydrogen peroxide (OO) 209.5
Formed: C-O in OC(F)(F)F 479.6, C-O in O=[N+]([O-])c1cccc(O)n1 487.2
ΔH = 643.7 - 966.8 = -323.1 kJ/mol

O=[N+]([O-])c1cccc(O)n1 + hydrogen ([H][H]) -> O=[NH+][O-] + 2-hydroxypyridine (Oc1ccccn1)
Broken: N-C in O=[N+]([O-])c1cccc(O)n1 281.6, H-H in hydrogen ([H][H]) 435.4
Formed: N-H in O=[NH+][O-] 294.5, C-H in 2-hydroxypyridine (Oc1ccccn1) 454.1
ΔH = 717.0 - 748.6 = -31.6 kJ/mol

O=[N+]([O-])c1cccc(S)n1 + water (O) -> O=[N+]([O-])c1cccc(O)n1 + hydrogen sulfide (S)
Broken: C-S in O=[N+]([O-])c1cccc(S)n1 360.6, O-H in water (O) 496.4
Formed: C-O in O=[N+]([O-])c1cccc(O)n1 487.2, S-H in hydrogen sulfide (S) 380.5
ΔH = 857.0 - 867.7 = -10.7 kJ/mol